## Conformers (calculated, gas phase, atoms numbered as in the SMILES, hydrogens last, from a machine-learned potential, ±0.4 kJ/mol)

### O=C(N[C@H]1CC[C@H]2OCS[C@@H]21)[C@H]1CCCCS1

conformer,shape,relative energy (kJ/mol)
1,O1-C2-N3-C4 -8°; C2-N3-C4-C5 69°; O1-C2-C12-C13 7°; C2 on C12 equatorial,0.00
2,O1-C2-N3-C4 1°; C2-N3-C4-C5 -58°; O1-C2-C12-C13 86°; C2 on C12 equatorial,0.62
3,O1-C2-N3-C4 -4°; C2-N3-C4-C5 166°; O1-C2-C12-C13 86°; C2 on C12 equatorial,2.36
4,O1-C2-N3-C4 -6°; C2-N3-C4-C5 160°; O1-C2-C12-C13 9°; C2 on C12 equatorial,2.54
5,O1-C2-N3-C4 172°; C2-N3-C4-C5 156°; O1-C2-C12-C13 -17°; C2 on C12 equatorial,7.77

### C=CCCCCC(=O)O

conformer,shape,relative energy (kJ/mol)
1,C1-C2-C3-C4 118°; C2-C3-C4-C5 180°; C3-C4-C5-C6 -180°; C4-C5-C6-C7 71°; C5-C6-C7-O8 14°,0.00
2,C1-C2-C3-C4 -118°; C2-C3-C4-C5 -178°; C3-C4-C5-C6 -179°; C4-C5-C6-C7 71°; C5-C6-C7-O8 16°,0.56
3,C1-C2-C3-C4 1°; C2-C3-C4-C5 178°; C3-C4-C5-C6 180°; C4-C5-C6-C7 -71°; C5-C6-C7-O8 -14°,1.37
4,C1-C2-C3-C4 -124°; C2-C3-C4-C5 58°; C3-C4-C5-C6 57°; C4-C5-C6-C7 54°; C5-C6-C7-O8 -110°,1.69
5,C1-C2-C3-C4 -122°; C2-C3-C4-C5 59°; C3-C4-C5-C6 61°; C4-C5-C6-C7 174°; C5-C6-C7-O8 1°,1.98